Distorted molecules: calculated positions (Å) and forces (eV/Å, ±0.009); atoms in the order of the SMILES, hydrogens last

**C=C[C@H]1CC[C@H](c2ccncc2)C1=O**

Energy above the relaxed shape: 7.07 eV

atom,x (Å),y (Å),z (Å),Fx (eV/Å),Fy (eV/Å),Fz (eV/Å)
C1,-2.72,-0.54,-3.40,5.13,-1.86,-5.05
C2,-2.54,-0.62,-2.16,-2.67,1.53,8.54
C3,-1.32,-0.85,-1.30,2.10,-0.32,-1.72
C4,0.08,-0.71,-2.07,0.35,-8.93,2.29
C5,1.11,-0.62,-0.97,-10.25,-3.20,3.68
C6,0.27,0.46,-0.08,11.60,0.74,0.47
C7,0.97,0.53,1.26,-5.53,4.93,3.21
C8,1.91,-0.06,1.89,5.11,-5.75,-2.60
C9,2.39,0.09,3.19,3.91,-5.47,-4.60
N10,1.93,0.82,3.99,-6.15,9.06,8.17
C11,0.80,1.69,3.61,3.44,-5.81,-4.80
C12,0.35,1.44,2.32,-2.70,3.64,-2.59
C13,-0.96,0.01,-0.12,-12.68,2.16,2.27
O14,-1.89,0.53,0.65,3.15,-2.50,-2.55
H15,-1.79,-0.88,-4.05,-2.12,1.06,0.96
H16,-3.59,-0.33,-3.85,-2.63,0.58,-1.34
H17,-3.51,-0.37,-1.45,2.41,-0.63,-1.68
H18,-1.44,-1.83,-0.80,0.34,-0.32,-0.50
H19,0.41,-1.77,-2.61,-1.36,2.42,0.77
H20,0.20,-0.05,-2.76,-0.08,4.25,-3.72
H21,1.92,-0.28,-1.22,8.75,3.35,-2.62
H22,1.17,-1.65,-0.46,0.08,1.88,-0.44
H23,0.51,1.47,-0.54,-0.95,-1.04,0.12
H24,2.48,-0.86,1.35,-0.30,0.61,0.26
H25,3.24,-0.50,3.58,-0.23,-0.12,-0.88
H26,0.31,2.33,4.19,-1.22,2.26,2.76
H27,-0.55,2.23,1.86,2.49,-2.52,1.59

**CO/C=C\[C@H](O)F**

Energy above the relaxed shape: 2.25 eV

atom,x (Å),y (Å),z (Å),Fx (eV/Å),Fy (eV/Å),Fz (eV/Å)
C1,-0.85,2.20,-0.61,-1.46,-6.73,-1.47
O2,-0.68,0.64,-0.38,1.16,2.68,1.69
C3,0.42,0.47,0.49,-0.01,-0.70,2.12
C4,0.87,-0.79,0.80,-1.10,2.52,-2.72
C5,0.44,-2.01,-0.01,3.12,-0.99,6.65
O6,-0.12,-1.88,-1.12,-3.43,3.36,-4.17
F7,-0.50,-2.56,1.00,0.26,-0.45,-0.71
H8,-1.72,2.17,-1.16,-1.66,0.75,-1.30
H9,-0.82,2.74,0.20,-0.67,2.41,5.14
H10,0.00,2.34,-1.05,3.99,1.42,-3.33
H11,0.75,1.36,1.19,-0.90,-1.67,-1.90
H12,1.62,-0.84,1.55,0.56,-0.39,0.54
H13,1.33,-2.74,0.04,-1.68,0.70,-0.65
H14,-0.68,-0.95,-1.14,1.82,-2.90,0.11

**C#CCCCF**

Energy above the relaxed shape: 6.00 eV

atom,x (Å),y (Å),z (Å),Fx (eV/Å),Fy (eV/Å),Fz (eV/Å)
C1,-0.18,2.48,0.79,-13.19,26.85,8.03
C2,0.23,1.59,0.51,16.27,-30.32,-8.80
C3,1.05,0.27,0.25,-3.27,0.31,3.63
C4,0.26,-0.70,-0.48,1.13,-1.96,-10.55
C5,-1.18,-1.16,-0.28,1.13,4.71,-0.54
F6,-0.95,-1.84,0.84,-1.58,-2.73,2.73
H7,-0.66,3.35,1.01,-0.64,1.39,0.45
H8,1.08,-0.35,1.17,0.05,1.12,1.05
H9,2.09,0.24,0.05,0.91,1.04,-1.16
H10,0.96,-1.79,-0.85,-2.05,3.29,1.54
H11,0.20,-0.14,-1.78,0.03,-1.56,3.20
H12,-1.82,-0.17,0.01,0.93,-2.51,-0.92
H13,-1.58,-1.73,-1.17,0.28,0.37,1.32